**Calculated reaction energies (gas phase, 298.15 K, machine-learned potential, ±0.8 kcal/mol)**

{"reaction": "COCC1C(Cl)N1[N+](=O)[O-] + hydrogen chloride, Cl -> COCC1CN1[N+](=O)[O-] + chlorine, ClCl", "type": "reverse of the chlorination of a saturated carbon", "heat_of_reaction_kcal_per_mol": 27.3, "delta_g_kcal_per_mol": 27.0, "log10_k": -19.8}
{"reaction": "CC1CN1[N+](=O)[O-] + dimethyl ether, COC -> COCC1CN1[N+](=O)[O-] + methane, C", "type": "reverse of the exchange of groups with methane", "heat_of_reaction_kcal_per_mol": -4.6, "delta_g_kcal_per_mol": -2.1, "log10_k": 1.5}
{"reaction": "COC(Cl)C1CN1[N+](=O)[O-] + hydrogen chloride, Cl -> COCC1CN1[N+](=O)[O-] + chlorine, ClCl", "type": "reverse of the chlorination of a saturated carbon", "heat_of_reaction_kcal_per_mol": 32.9, "delta_g_kcal_per_mol": 32.3, "log10_k": -23.7}
{"reaction": "ClCOCN1CC1 + hydrogen chloride, Cl -> COCN1CC1 + chlorine, ClCl", "type": "reverse of the chlorination of a saturated carbon", "heat_of_reaction_kcal_per_mol": 32.5, "delta_g_kcal_per_mol": 31.9, "log10_k": -23.4}
{"reaction": "COCN1CC1Cl + hydrogen chloride, Cl -> COCN1CC1 + chlorine, ClCl", "type": "reverse of the chlorination of a saturated carbon", "heat_of_reaction_kcal_per_mol": 29.6, "delta_g_kcal_per_mol": 29.3, "log10_k": -21.5}
{"reaction": "COCN1CC1Oc1cccc(Cl)c1 + hydrogen chloride, Cl -> COCN1CC1Oc1ccccc1 + chlorine, ClCl", "type": "reverse of the chlorination of the aromatic ring", "heat_of_reaction_kcal_per_mol": 28.3, "delta_g_kcal_per_mol": 27.9, "log10_k": -20.5}
{"reaction": "COCN1CC1(Cl)Oc1ccccc1 + hydrogen chloride, Cl -> COCN1CC1Oc1ccccc1 + chlorine, ClCl", "type": "reverse of the chlorination of a saturated carbon", "heat_of_reaction_kcal_per_mol": 28.5, "delta_g_kcal_per_mol": 27.5, "log10_k": -20.1}
{"reaction": "COCN1CC1Oc1ccc([N+](=O)[O-])cc1 + water, O -> COCN1CC1Oc1ccccc1 + nitric acid, O[N+](=O)[O-]", "type": "reverse of the nitration of the aromatic ring with nitric acid", "heat_of_reaction_kcal_per_mol": 30.7, "delta_g_kcal_per_mol": 29.5, "log10_k": -21.6}
{"reaction": "COCN1CC1Oc1ccccc1Cl + hydrogen chloride, Cl -> COCN1CC1Oc1ccccc1 + chlorine, ClCl", "type": "reverse of the chlorination of the aromatic ring", "heat_of_reaction_kcal_per_mol": 27.8, "delta_g_kcal_per_mol": 27.1, "log10_k": -19.9}
{"reaction": "COCN1C(Cl)C1Oc1ccccc1 + hydrogen chloride, Cl -> COCN1CC1Oc1ccccc1 + chlorine, ClCl", "type": "reverse of the chlorination of a saturated carbon", "heat_of_reaction_kcal_per_mol": 26.5, "delta_g_kcal_per_mol": 26.2, "log10_k": -19.2}
{"reaction": "COCN1CC1Oc1cccc([N+](=O)[O-])c1 + water, O -> COCN1CC1Oc1ccccc1 + nitric acid, O[N+](=O)[O-]", "type": "reverse of the nitration of the aromatic ring with nitric acid", "heat_of_reaction_kcal_per_mol": 30.6, "delta_g_kcal_per_mol": 29.1, "log10_k": -21.3}
{"reaction": "FC(F)(F)OC1CN1OCCl + hydrogen chloride, Cl -> CON1CC1OC(F)(F)F + chlorine, ClCl", "type": "reverse of the chlorination of a saturated carbon", "heat_of_reaction_kcal_per_mol": 31.4, "delta_g_kcal_per_mol": 30.3, "log10_k": -22.2}
{"reaction": "CON1CC1(Cl)OC(F)(F)F + hydrogen chloride, Cl -> CON1CC1OC(F)(F)F + chlorine, ClCl", "type": "reverse of the chlorination of a saturated carbon", "heat_of_reaction_kcal_per_mol": 23.8, "delta_g_kcal_per_mol": 22.7, "log10_k": -16.6}
{"reaction": "CON1CC1c1sccc1Cl + hydrogen chloride, Cl -> CON1CC1c1cccs1 + chlorine, ClCl", "type": "reverse of the chlorination of the aromatic ring", "heat_of_reaction_kcal_per_mol": 28.4, "delta_g_kcal_per_mol": 27.8, "log10_k": -20.4}
{"reaction": "CON1CC1c1ccc(Cl)s1 + hydrogen chloride, Cl -> CON1CC1c1cccs1 + chlorine, ClCl", "type": "reverse of the chlorination of the aromatic ring", "heat_of_reaction_kcal_per_mol": 24.8, "delta_g_kcal_per_mol": 24.4, "log10_k": -17.9}
{"reaction": "CON1C(Cl)C1c1cccs1 + hydrogen chloride, Cl -> CON1CC1c1cccs1 + chlorine, ClCl", "type": "reverse of the chlorination of a saturated carbon", "heat_of_reaction_kcal_per_mol": 27.6, "delta_g_kcal_per_mol": 26.6, "log10_k": -19.5}
{"reaction": "CON1CC1c1sccc1[N+](=O)[O-] + water, O -> CON1CC1c1cccs1 + nitric acid, O[N+](=O)[O-]", "type": "reverse of the nitration of the aromatic ring with nitric acid", "heat_of_reaction_kcal_per_mol": 29.1, "delta_g_kcal_per_mol": 27.6, "log10_k": -20.2}
{"reaction": "CON1CC1(Cl)c1cccs1 + hydrogen chloride, Cl -> CON1CC1c1cccs1 + chlorine, ClCl", "type": "reverse of the chlorination of a saturated carbon", "heat_of_reaction_kcal_per_mol": 26.7, "delta_g_kcal_per_mol": 25.6, "log10_k": -18.8}
{"reaction": "CON1CC1c1cc([N+](=O)[O-])cs1 + water, O -> CON1CC1c1cccs1 + nitric acid, O[N+](=O)[O-]", "type": "reverse of the nitration of the aromatic ring with nitric acid", "heat_of_reaction_kcal_per_mol": 28.6, "delta_g_kcal_per_mol": 27.2, "log10_k": -19.9}
{"reaction": "COc1ccc(C2CN2CC(O)Cl)cc1 + hydrogen chloride, Cl -> COc1ccc(C2CN2CCO)cc1 + chlorine, ClCl", "type": "reverse of the chlorination of a saturated carbon", "heat_of_reaction_kcal_per_mol": 33.8, "delta_g_kcal_per_mol": 32.7, "log10_k": -24.0}
{"reaction": "COc1ccc(C2CN2CCO)c(Cl)c1 + hydrogen chloride, Cl -> COc1ccc(C2CN2CCO)cc1 + chlorine, ClCl", "type": "reverse of the chlorination of the aromatic ring", "heat_of_reaction_kcal_per_mol": 29.3, "delta_g_kcal_per_mol": 28.7, "log10_k": -21.0}
{"reaction": "C=CN1CC1c1ccc(OC)cc1 + water, O -> COc1ccc(C2CN2CCO)cc1", "type": "reverse of the loss of water", "heat_of_reaction_kcal_per_mol": -8.4, "delta_g_kcal_per_mol": 3.0, "log10_k": -2.2}
{"reaction": "COc1ccc(C2CN2CC=O)cc1 + hydrogen, [H][H] -> COc1ccc(C2CN2CCO)cc1", "type": "reverse of the loss of hydrogen from the alcohol", "heat_of_reaction_kcal_per_mol": -20.5, "delta_g_kcal_per_mol": -11.1, "log10_k": 8.2}
{"reaction": "COc1ccc(C2(Cl)CN2CCO)cc1 + hydrogen chloride, Cl -> COc1ccc(C2CN2CCO)cc1 + chlorine, ClCl", "type": "reverse of the chlorination of a saturated carbon", "heat_of_reaction_kcal_per_mol": 28.3, "delta_g_kcal_per_mol": 27.6, "log10_k": -20.3}
{"reaction": "COc1ccc(C2CN2CCO)c([N+](=O)[O-])c1 + water, O -> COc1ccc(C2CN2CCO)cc1 + nitric acid, O[N+](=O)[O-]", "type": "reverse of the nitration of the aromatic ring with nitric acid", "heat_of_reaction_kcal_per_mol": 28.4, "delta_g_kcal_per_mol": 26.7, "log10_k": -19.6}
{"reaction": "COc1ccc(C2CN2CCO)cc1Cl + hydrogen chloride, Cl -> COc1ccc(C2CN2CCO)cc1 + chlorine, ClCl", "type": "reverse of the chlorination of the aromatic ring", "heat_of_reaction_kcal_per_mol": 27.7, "delta_g_kcal_per_mol": 27.0, "log10_k": -19.8}
{"reaction": "CCN1CC1c1ccc(OC)cc1 + methanol, CO -> COc1ccc(C2CN2CCO)cc1 + methane, C", "type": "reverse of the exchange of groups with methane", "heat_of_reaction_kcal_per_mol": -7.0, "delta_g_kcal_per_mol": -4.7, "log10_k": 3.4}